## Calculated geometry (gas phase, Å, at the energy minimum)

30
C11H13N3OS2
C 2.0800 0.7852 -0.9005
C 0.7485 -1.3009 -1.4063
S -2.5073 -1.1524 -1.2589
C 0.8828 0.5965 2.5999
N 1.2771 1.6317 -1.6279
S 2.4604 2.9162 0.0263
H 2.6743 -0.7618 -2.1836
C -1.3617 -2.1737 -0.3056
C -0.6575 0.7003 0.9785
C -1.7765 1.1994 0.1167
H -3.2109 -0.2530 0.8452
H -1.2908 -3.0955 -0.8851
C -0.1043 1.3845 2.1132
H -3.7537 0.6715 -0.5538
H -2.2070 2.0788 0.6006
O 0.9876 -0.5358 1.8609
H 2.7170 -1.1779 -0.4749
H 0.1223 -0.6410 -2.0062
C 0.0450 -1.6131 -0.0800
N 2.8083 1.3376 0.0515
H 1.5656 0.6877 3.4238
C 2.1320 -0.6700 -1.2406
H -1.3928 1.5266 -0.8526
H -1.8241 -2.4177 0.6515
H 0.6149 -2.4014 0.4222
C 0.0467 -0.4620 0.8706
H -0.4165 2.3381 2.5039
C -2.8902 0.1820 -0.1029
N 1.3797 2.8557 -1.2245
H 0.8509 -2.2357 -1.9614

Structure: c1cc2c(o1)[C@H](CCc1nnsn1)CSCC2